## Enthalpies of isomers, computed (gas phase, 298.15 K)

### C12H16O (±1 kJ/mol)

isomer: enthalpy above the lowest of these (kJ/mol)
- O[C@H]1CCC[C@@H]1Cc1ccccc1: 0.0
- O[C@H]1CCC[C@H]1Cc1ccccc1: 0.6

### C10H15NO (±2 kJ/mol)

- CC[C@](N)(O)c1ccc(C)cc1: 0.0
- CCC[C@](N)(O)c1ccccc1: 10.9
- CN(C)C[C@H](O)c1ccccc1: 84.5
- C=CCC[C@](O)(C#N)C1CCC1: 193.2
- C=C(C)[C@](O)(C#N)CC1CCC1: 193.7
- C=CC[C@](O)(C#N)CC1CCC1: 196.2

### C13H15FN2O2 (±1.2 kJ/mol)

- O=C(Nc1ccccc1F)[C@H]1CCC[C@@H]1/C=N\O: 0.0
- O=C(Nc1ccccc1F)[C@H]1CCC[C@@H]1/C=N/O: 0.7
- O=C(Nc1ccccc1F)[C@H]1CCC[C@H]1/C=N\O: 3.3
- O=C(Nc1ccccc1F)[C@H]1CCC[C@H]1/C=N/O: 16.1

### C7H8S (±0.8 kJ/mol)

- C/C=C/c1cccs1: 0.0
- C/C=C\c1cccs1: 9.6

### C12H11NO4 (±1.1 kJ/mol)

- O=C(O)C[C@H]1C(=O)NC(=O)[C@@H]1c1ccccc1: 0.0
- O=C(O)C[C@H]1C(=O)NC(=O)[C@H]1c1ccccc1: 1.9

### C12H17FSi (±1 kJ/mol)

- C[Si](C)(C)/C=C/Cc1ccc(F)cc1: 0.0
- C[Si](C)(C)/C=C\Cc1ccc(F)cc1: 7.2